# Geometry, computed (gas phase, Å, at the energy minimum)

## C[Si](C)(C)c1ccc(C(N)=O)cc1N, C10H16N2OSi

Rotational constants (GHz): 1.328, 0.314, 0.277

30
C[Si](C)(C)c1ccc(C(N)=O)cc1N
C 0.11 -0.15 -0.08
C -1.71 1.98 -0.38
C 2.90 -1.37 -0.64
C 0.42 1.14 0.41
C -2.02 0.73 -0.89
Si 1.23 -1.64 0.17
H 0.30 -2.98 -1.71
N 1.61 1.37 1.11
C -1.11 -0.31 -0.74
C 0.44 -3.13 -0.64
N -3.93 2.88 -0.76
H 3.51 -0.59 -0.17
H -1.36 -1.28 -1.14
H 2.39 0.84 0.80
H 2.16 -2.78 2.16
H -0.52 -3.36 -0.20
H -4.29 1.96 -0.57
O -2.22 4.31 -0.36
H 2.79 -1.12 -1.69
C 1.45 -1.97 1.99
H 3.49 -2.29 -0.57
H -0.26 3.17 0.63
H 1.09 -4.00 -0.51
H 1.84 2.35 1.19
H 1.82 -1.08 2.51
C -2.62 3.16 -0.49
H 0.50 -2.25 2.45
H -4.57 3.65 -0.71
H -2.94 0.56 -1.44
C -0.49 2.18 0.26

## C[Si](C)(C)c1ccc(C(N)=O)cn1, C9H14N2OSi

Rotational constants (GHz): 1.748, 0.326, 0.302

27
C[Si](C)(C)c1ccc(C(N)=O)cn1
H -2.49 -1.29 1.59
H 1.28 1.69 0.88
H -1.18 -0.44 -2.75
C -1.87 -0.88 2.39
C 0.09 1.23 -2.25
H 0.36 -3.24 2.47
C 0.98 -0.02 3.14
H 1.57 -2.65 1.34
H 1.30 2.76 -1.39
H 0.64 1.01 3.31
C 0.75 1.24 0.05
Si -0.08 -0.88 1.87
C 0.77 1.84 -1.20
N -0.63 -0.54 -0.78
H -2.22 0.13 2.60
C -0.60 0.05 -1.98
H -0.04 -3.07 0.76
C 0.04 0.04 0.23
H -0.27 0.11 -4.58
H 0.93 -0.54 4.10
H -0.14 1.52 -5.56
H -2.03 -1.48 3.29
O 0.45 3.04 -3.72
H 2.02 0.01 2.83
C 0.51 -2.63 1.59
N -0.26 1.11 -4.65
C 0.12 1.88 -3.59

## C[Si](C)(C)c1ccc([C@@H](O)[C@@H]2CS2)c2nc(S(N)(=O)=O)nnc12, C13H18N4O3S2Si

Rotational constants (GHz): 0.220, 0.170, 0.108

41
C[Si](C)(C)c1ccc([C@@H](O)[C@@H]2CS2)c2nc(S(N)(=O)=O)nnc12
N 3.26 1.04 -3.87
C -1.85 -0.36 1.26
C -0.21 0.50 -0.23
N 0.32 1.55 -0.91
O 4.45 0.40 -1.82
N 1.48 -0.96 -1.09
H -1.85 3.16 -1.64
C -0.93 3.64 1.45
H -0.06 3.76 0.81
H -1.69 -2.46 1.73
H 2.56 -2.61 0.78
S 1.60 -3.35 2.93
H 1.32 -3.06 -1.41
C 0.50 -3.25 0.33
H -2.72 -0.25 1.89
C 1.78 -3.28 1.13
H 1.55 -5.42 1.57
C -2.70 3.02 -0.98
Si -2.15 2.45 0.70
H -4.36 1.56 1.43
C 0.39 -0.79 -0.32
H -4.14 3.24 1.91
H -1.39 4.62 1.59
H -3.23 3.97 -0.91
H 3.14 1.99 -3.54
C 1.91 0.12 -1.70
H -0.19 -3.97 0.78
C -1.36 0.74 0.58
H 2.59 0.77 -4.57
O 3.39 -1.33 -3.26
C -3.63 2.27 1.82
H 3.26 -4.78 1.78
N 1.38 1.36 -1.65
C 2.20 -4.57 1.72
O 0.72 -3.69 -1.00
H -0.60 3.30 2.43
H -3.36 1.96 2.83
C -0.16 -1.89 0.39
C -1.26 -1.65 1.17
S 3.41 -0.04 -2.67
H -3.38 2.30 -1.44